Proton affinities, computed (isolated molecules, 298.15 K, ±0.5 kcal/mol)

CSc1cccnc1F

{"ion_formed": "CSc1ccc[nH+]c1F", "atom": "N", "proton_affinity_kcal_per_mol": 215.3}
{"ion_formed": "C[SH+]c1cccnc1F", "atom": "S", "proton_affinity_kcal_per_mol": 194.4}

Cc1cccnc1Br

{"ion_formed": "Cc1ccc[nH+]c1Br", "atom": "N", "proton_affinity_kcal_per_mol": 219.7}

Cc1cccnc1C#N

{"ion_formed": "Cc1ccc[nH+]c1C#N", "atom": "N", "proton_affinity_kcal_per_mol": 212.0}

Cc1cccnc1CO

{"ion_formed": "Cc1ccc[nH+]c1CO", "atom": "N", "proton_affinity_kcal_per_mol": 230.0}